Enthalpies of isomers, computed (gas phase, 298.15 K):

**C16H27N3OS2 (±0.3 kcal/mol)**

| isomer | enthalpy above the lowest of these (kcal/mol) |
| --- | --- |
| CC(C)[C@H]1[C@H]2NCC[C@H]2N[C@H](Oc2cncs2)S[C@H]1C(C)C | 2.9 |
| CC(C)[C@H]1[C@H]2NCC[C@@H]2N[C@H](Oc2cncs2)S[C@H]1C(C)C | 1.5 |
| CC(C)[C@H]1[C@H]2NCC[C@@H]2N[C@@H](Oc2cncs2)S[C@H]1C(C)C | 0.6 |
| CC(C)[C@H]1[C@H]2NCC[C@H]2N[C@@H](Oc2cncs2)S[C@@H]1C(C)C | 0.0 |

**C12H16N2O (±0.2 kcal/mol)**

| isomer | enthalpy above the lowest of these (kcal/mol) |
| --- | --- |
| NC(=O)[C@H]1CC[C@H](Nc2ccccc2)C1 | 2.8 |
| NC(=O)[C@H]1CC[C@@H](Nc2ccccc2)C1 | 0.0 |

**C10H22O2Si (±0.6 kcal/mol)**

| isomer | enthalpy above the lowest of these (kcal/mol) |
| --- | --- |
| C=CCC(C[Si](C)(C)C)(OC)OC | 4.4 |
| C=C(C)C(C[Si](C)(C)C)(OC)OC | 1.9 |
| CCOC[Si](C)(C)[C@H]1CCCOC1 | 0.0 |

**C12H21NO (±0.2 kcal/mol)**

| isomer | enthalpy above the lowest of these (kcal/mol) |
| --- | --- |
| CC(=O)N[C@@]12CCCC[C@@H]1CCCC2 | 7.0 |
| CC(=O)N[C@@]12CCCC[C@H]1CCCC2 | 0.0 |